# Heats of reaction, calculated (isolated molecules, 298.15 K, from a machine-learned potential, ±0.8 kcal/mol)

reaction: type | ΔH (kcal/mol) | ΔG (kcal/mol) | log10 K
COc1cc(-c2ccccc2)no1 + O[N+](=O)[O-] = COc1cc(-c2ccc([N+](=O)[O-])cc2)no1 + O: nitration of the aromatic ring with nitric acid | -30.2 | -28.8 | 21.1
COc1cc(-c2ccccc2)no1 + ClCl = COc1onc(-c2ccccc2)c1Cl + Cl: chlorination of the aromatic ring | -23.2 | -22.9 | 16.8
COc1cc(-c2ccccc2)no1 + ClCl = COc1cc(-c2cccc(Cl)c2)no1 + Cl: chlorination of the aromatic ring | -29.3 | -28.7 | 21.1
COc1cc(-c2ccccc2)no1 + O[N+](=O)[O-] = COc1onc(-c2ccccc2)c1[N+](=O)[O-] + O: nitration of the aromatic ring with nitric acid | -22.0 | -20.7 | 15.1